## Enthalpies of isomers (computed, gas phase, 298.15 K)

### C7H15NO2 (±0.5 kcal/mol)

isomer,relative enthalpy (kcal/mol)
CCCN(C)C(=O)COC,0.0
CCO[C@H]1CN[C@H](OC)C1,12.1
COC/C=C/[C@H](O)N(C)C,28.2
CC(C)[C@H]1CN(O)CCO1,29.3
CC(=O)CCC[N+](C)(C)[O-],41.3

### C16H27N3O2S (±0.9 kcal/mol)

isomer,relative enthalpy (kcal/mol)
C[C@H]1C[C@H]2CCCO[C@]2(/C=N/[C@@H]2CN(C=O)C(C)(C)N2)CS1,0.0
C[C@H](c1cnc(S(C)(=O)=O)[nH]1)[C@]12CCCC[C@@H]1CNCCC2,5.0
O=C(N[C@H]1CCCSCC1)N[C@H]1C[C@H]2CCC[C@@H](/C=N/O)[C@H]21,31.4

### C9H14O3 (±0.5 kcal/mol)

isomer,relative enthalpy (kcal/mol)
C=C(C)COC(=O)CCC(C)=O,0.0
CC(=O)CC[C@H](C(=O)O)C1CC1,0.6
C=CCCC(=O)OCCC(C)=O,4.1
CC(=O)COC(=O)CC1CCC1,10.0